# Acidities (calculated, isolated molecules, 298.15 K, machine-learned potential, ±0.6 kcal/mol)

## CN(C)CC(=O)OC(=O)CN

{"ion_formed": "CN(C)[CH-]C(=O)OC(=O)CN", "atom": "C", "deprotonation_enthalpy_kcal_per_mol": 351.8}
{"ion_formed": "CN(C)CC(=O)OC(=O)[CH-]N", "atom": "C", "deprotonation_enthalpy_kcal_per_mol": 357.2}
{"ion_formed": "CN(C)CC(=O)OC(=O)C[NH-]", "atom": "N", "deprotonation_enthalpy_kcal_per_mol": 383.8}

## CN(C)CC(=O)OC(=O)COC(F)(F)F

{"ion_formed": "CN(C)CC(=O)OC(=O)[CH-]OC(F)(F)F", "atom": "C", "deprotonation_enthalpy_kcal_per_mol": 341.9}
{"ion_formed": "CN(C)[CH-]C(=O)OC(=O)COC(F)(F)F", "atom": "C", "deprotonation_enthalpy_kcal_per_mol": 346.2}